Calculated conformers (gas phase, atoms numbered as in the SMILES, hydrogens last, ±0.4 kJ/mol)

N#CC[C@@H]1COC(=O)[C@@H]1c1ccc(F)cc1

{"conformer": "1", "shape": "C2-C3-C4-C5 -65°; C7-C9-C10-C11 160°", "delta_e_kj_per_mol": 0.0}
{"conformer": "2", "shape": "C2-C3-C4-C5 -177°; C7-C9-C10-C11 150°", "delta_e_kj_per_mol": 0.9}
{"conformer": "3", "shape": "C2-C3-C4-C5 -60°; C7-C9-C10-C11 -33°", "delta_e_kj_per_mol": 3.7}
{"conformer": "4", "shape": "C2-C3-C4-C5 53°; C7-C9-C10-C11 -25°", "delta_e_kj_per_mol": 6.9}
{"conformer": "5", "shape": "C2-C3-C4-C5 47°; C7-C9-C10-C11 154°", "delta_e_kj_per_mol": 8.9}

N#CC[C@@H]1COC(=O)[C@H]1c1ccc(F)cc1

{"conformer": "1", "shape": "C2-C3-C4-C5 62°; C7-C9-C10-C11 41°", "delta_e_kj_per_mol": 0.0}
{"conformer": "2", "shape": "C2-C3-C4-C5 -61°; C7-C9-C10-C11 46°", "delta_e_kj_per_mol": 3.6}
{"conformer": "3", "shape": "C2-C3-C4-C5 177°; C7-C9-C10-C11 -164°", "delta_e_kj_per_mol": 5.7}
{"conformer": "4", "shape": "C2-C3-C4-C5 -65°; C7-C9-C10-C11 -165°", "delta_e_kj_per_mol": 7.2}
{"conformer": "5", "shape": "C2-C3-C4-C5 -175°; C7-C9-C10-C11 -131°", "delta_e_kj_per_mol": 9.4}

N#Cc1ccc([C@@H]2C(=O)OC[C@@H]2C(N)=O)cc1

{"conformer": "1", "shape": "C5-C6-C7-C8 -146°; C11-C12-C13-N14 148°; C12-C13-N14-H24 170°", "delta_e_kj_per_mol": 0.0}
{"conformer": "2", "shape": "C5-C6-C7-C8 59°; C11-C12-C13-N14 169°; C12-C13-N14-H24 10°", "delta_e_kj_per_mol": 4.7}
{"conformer": "3", "shape": "C5-C6-C7-C8 22°; C11-C12-C13-N14 -12°; C12-C13-N14-H24 -173°", "delta_e_kj_per_mol": 6.6}

N#Cc1ccc([C@@H]2C(=O)OC[C@@H]2CC(=O)O)cc1

{"conformer": "1", "shape": "C5-C6-C7-C8 33°; C11-C12-C13-C14 175°; C12-C13-C14-O15 2°; C13-C14-O16-H27 -180°", "delta_e_kj_per_mol": 0.0}
{"conformer": "2", "shape": "C5-C6-C7-C8 -158°; C11-C12-C13-C14 71°; C12-C13-C14-O15 4°; C13-C14-O16-H27 -179°", "delta_e_kj_per_mol": 0.7}
{"conformer": "3", "shape": "C5-C6-C7-C8 27°; C11-C12-C13-C14 166°; C12-C13-C14-O15 -28°; C13-C14-O16-H27 178°", "delta_e_kj_per_mol": 2.8}
{"conformer": "4", "shape": "C5-C6-C7-C8 -148°; C11-C12-C13-C14 65°; C12-C13-C14-O15 -1°; C13-C14-O16-H27 180°", "delta_e_kj_per_mol": 4.7}

N#Cc1ccc([C@@H]2C(=O)OC[C@H]2CC(=O)O)cc1

{"conformer": "1", "shape": "C5-C6-C7-C8 46°; C11-C12-C13-C14 -65°; C12-C13-C14-O15 0°; C13-C14-O16-H27 180°", "delta_e_kj_per_mol": 0.0}
{"conformer": "2", "shape": "C5-C6-C7-C8 7°; C11-C12-C13-C14 -177°; C12-C13-C14-O15 5°; C13-C14-O16-H27 -179°", "delta_e_kj_per_mol": 0.4}
{"conformer": "3", "shape": "C5-C6-C7-C8 45°; C11-C12-C13-C14 61°; C12-C13-C14-O15 0°; C13-C14-O16-H27 180°", "delta_e_kj_per_mol": 2.3}
{"conformer": "4", "shape": "C5-C6-C7-C8 37°; C11-C12-C13-C14 60°; C12-C13-C14-O15 75°; C13-C14-O16-H27 180°", "delta_e_kj_per_mol": 2.4}
{"conformer": "5", "shape": "C5-C6-C7-C8 44°; C11-C12-C13-C14 -62°; C12-C13-C14-O15 117°; C13-C14-O16-H27 179°", "delta_e_kj_per_mol": 6.2}

N#Cc1ccc([C@@H]2C(=O)OC[C@H]2CCl)cc1

{"conformer": "1", "shape": "C5-C6-C7-C8 -147°; C11-C12-C13-Cl14 62°", "delta_e_kj_per_mol": 0.0}
{"conformer": "2", "shape": "C5-C6-C7-C8 48°; C11-C12-C13-Cl14 -63°", "delta_e_kj_per_mol": 3.2}
{"conformer": "3", "shape": "C5-C6-C7-C8 15°; C11-C12-C13-Cl14 179°", "delta_e_kj_per_mol": 5.7}
{"conformer": "4", "shape": "C5-C6-C7-C8 104°; C11-C12-C13-Cl14 -67°", "delta_e_kj_per_mol": 8.8}
{"conformer": "5", "shape": "C5-C6-C7-C8 35°; C11-C12-C13-Cl14 58°", "delta_e_kj_per_mol": 11.9}